Relaxed molecules: calculated positions (bohr); atoms in the order of the SMILES, hydrogens last

**C=CC[C@@H](CN)Cc1ccc(Cl)cc1**

Bonds of each atom but hydrogen, with their lengths:
C1: C2 2.517, H15 2.047, H16 2.041
C2: C1 2.517, C3 2.828, H17 2.053
C3: C2 2.828, C4 2.895, H18 2.065, H19 2.068
C4: C3 2.895, C5 2.882, C7 2.897, H20 2.074
C5: C4 2.882, N6 2.766, H21 2.068, H22 2.065
N6: C5 2.766, H23 1.911, H24 1.911
C7: C4 2.897, C8 2.839, H25 2.067, H26 2.060
C8: C7 2.839, C9 2.638, C14 2.634
C9: C8 2.638, C10 2.624, H27 2.045
C10: C9 2.624, C11 2.625, H28 2.041
C11: C10 2.625, Cl12 3.274, C13 2.621
Cl12: C11 3.274
C13: C11 2.621, C14 2.629, H29 2.040
C14: C8 2.634, C13 2.629, H30 2.046

atom x y z
C1 6.252 -0.804 4.134
C2 4.782 -0.636 2.098
C3 2.157 0.415 2.079
C4 0.157 -1.513 1.265
C5 -0.179 -3.561 3.264
N6 -1.693 -5.651 2.269
C7 -2.379 -0.230 0.704
C8 -2.316 1.411 -1.612
C9 -2.277 0.318 -4.013
C10 -2.150 1.791 -6.181
C11 -2.065 4.404 -5.948
Cl12 -1.902 6.257 -8.642
C13 -2.111 5.548 -3.590
C14 -2.235 4.038 -1.442
H15 5.597 -0.161 5.964
H16 8.140 -1.571 4.029
H17 5.502 -1.297 0.293
H18 2.089 2.017 0.777
H19 1.682 1.138 3.957
H20 0.813 -2.430 -0.476
H21 1.681 -4.151 3.949
H22 -1.190 -2.750 4.872
H23 -0.659 -6.662 1.020
H24 -2.170 -6.855 3.674
H25 -2.912 0.909 2.344
H26 -3.802 -1.704 0.486
H27 -2.357 -1.718 -4.191
H28 -2.126 0.939 -8.036
H29 -2.052 7.582 -3.444
H30 -2.278 4.927 0.400

**C=C[C@@H](OC/C=C/CC(=O)O)N(C)C**

Bonds of each atom but hydrogen, with their lengths:
C1: C2 2.514, H15 2.045, H16 2.042
C2: C1 2.514, C3 2.846, H17 2.046
C3: C2 2.846, O4 2.695, N12 2.709, H18 2.075
O4: C3 2.695, C5 2.660
C5: O4 2.660, C6 2.820, H19 2.072, H20 2.075
C6: C5 2.820, C7 2.514, H21 2.051
C7: C6 2.514, C8 2.821, H22 2.044
C8: C7 2.821, C9 2.848, H23 2.065, H24 2.061
C9: C8 2.848, O10 2.272, O11 2.552
O10: C9 2.272
O11: C9 2.552, H25 1.823
N12: C3 2.709, C13 2.754, C14 2.748
C13: N12 2.754, H26 2.071, H27 2.056, H28 2.054
C14: N12 2.748, H29 2.058, H30 2.071, H31 2.058

atom x y z
C1 2.090 -3.981 2.305
C2 3.767 -2.153 2.711
C3 3.542 0.491 1.683
O4 1.438 0.721 0.014
C5 1.997 -0.031 -2.476
C6 -0.384 -0.372 -3.948
C7 -2.694 -0.196 -2.971
C8 -5.044 -0.577 -4.485
C9 -6.696 -2.646 -3.436
O10 -6.293 -3.868 -1.564
O11 -8.774 -2.985 -4.879
N12 3.386 2.311 3.684
C13 1.121 2.056 5.229
C14 3.632 4.882 2.744
H15 0.410 -3.649 1.188
H16 2.357 -5.844 3.097
H17 5.433 -2.492 3.849
H18 5.266 0.936 0.617
H19 3.050 -1.816 -2.476
H20 3.201 1.388 -3.393
H21 -0.138 -0.821 -5.934
H22 -2.910 0.229 -0.983
H23 -6.199 1.134 -4.533
H24 -4.617 -1.041 -6.447
H25 -9.728 -4.325 -4.092
H26 -0.604 2.524 4.183
H27 1.278 3.325 6.839
H28 0.962 0.129 5.923
H29 3.762 6.171 4.343
H30 2.028 5.452 1.564
H31 5.359 5.048 1.637